## Reaction enthalpies from bond strengths, calculated (gas phase, 298.15 K, bond dissociation enthalpies in kJ/mol, machine-learned potential, ±2 kJ/mol)

CSc1cccc(NC(=O)CCN)c1 + Br -> CSc1cccc(Br)c1 + NCCC(N)=O; broken C-N in CSc1cccc(NC(=O)CCN)c1 471.4, Br-H in Br 364.7; formed C-Br in CSc1cccc(Br)c1 343.2, N-H in NCCC(N)=O 472.9; ΔH 836.1 - 816.1 = 20.0 kJ/mol

C=CCN1CCN=N1 + O -> OCN1CCN=N1 + C=C; broken C-C in C=CCN1CCN=N1 390.8, O-H in O 496.4; formed C-O in OCN1CCN=N1 384.6, C-H in C=C 462.1; ΔH 887.2 - 846.7 = 40.5 kJ/mol

C#Cc1ccc(CN)o1 + BrBr -> C#CBr + NCc1ccc(Br)o1; broken C-C in C#Cc1ccc(CN)o1 613.9, Br-Br in BrBr 192.5; formed C-Br in C#CBr 398.6, C-Br in NCc1ccc(Br)o1 359.9; ΔH 806.4 - 758.5 = 47.9 kJ/mol

CC(=O)C=Cc1ccncc1 + OO -> CC(=O)C=C(O)c1ccncc1 + O; broken C-H in CC(=O)C=Cc1ccncc1 432.8, O-O in OO 209.5; formed C-O in CC(=O)C=C(O)c1ccncc1 475.1, H-O in O 496.4; ΔH 642.3 - 971.5 = -329.2 kJ/mol